# Reaction thermochemistry (computed, isolated molecules, 298.15 K, machine-learned potential, ±0.8 kcal/mol)

reaction: type, heat of reaction (kcal/mol)
Cc1cccc(OS(=O)(=O)O)c1 + O[N+](=O)[O-] -> Cc1ccc([N+](=O)[O-])c(OS(=O)(=O)O)c1 + O: nitration of the aromatic ring with nitric acid, -28.1
Cc1cccc(OS(=O)(=O)O)c1 + ClCl -> O=S(=O)(O)Oc1cccc(CCl)c1 + Cl: chlorination of a saturated carbon, -26.6
Cc1cccc(OS(=O)(=O)O)c1 + ClCl -> Cc1ccc(Cl)c(OS(=O)(=O)O)c1 + Cl: chlorination of the aromatic ring, -28.0
Cc1cccc(OS(=O)(=O)O)c1 + ClCl -> Cc1cccc(OS(=O)(=O)O)c1Cl + Cl: chlorination of the aromatic ring, -28.6
CN(CCc1ccccc1)C(=O)CC1CC1 + ClCl -> CN(CCc1ccccc1)C(=O)CC1(Cl)CC1 + Cl: chlorination of a saturated carbon, -29.3
CN(CCc1ccccc1)C(=O)CC1CC1 + C -> CCN(C)C(=O)CC1CC1 + Cc1ccccc1: exchange of groups with methane, 5.4
CN(CCc1ccccc1)C(=O)CC1CC1 + ClCl -> CN(CCc1cccc(Cl)c1)C(=O)CC1CC1 + Cl: chlorination of the aromatic ring, -29.6
CN(CCc1ccccc1)C(=O)CC1CC1 + O -> CNCCc1ccccc1 + O=C(O)CC1CC1: hydrolysis of the C(=O)-N bond, 6.8
COC(=O)c1nnns1 + ClCl -> O=C(OCCl)c1nnns1 + Cl: chlorination of a saturated carbon, -26.6
COC(=O)c1nnns1 + C -> COC=O + Cc1nnns1: exchange of groups with methane, 0.6
COC(=O)c1nnns1 + O -> CO + O=C(O)c1nnns1: hydrolysis of the C(=O)-O bond, 5.1
O=C(OCS)c1cccc(S)c1 + C -> Cc1cccc(S)c1 + O=COCS: exchange of groups with methane, 10.1
O=C(OCS)c1cccc(S)c1 + O[N+](=O)[O-] -> O=C(OCS)c1cc(S)ccc1[N+](=O)[O-] + O: nitration of the aromatic ring with nitric acid, -23.3
O=C(OCS)c1cccc(S)c1 + O -> O=C(O)c1cccc(S)c1 + OCS: hydrolysis of the C(=O)-O bond, 3.3
O=C(OCS)c1cccc(S)c1 + ClCl -> O=C(OCS)c1cc(S)cc(Cl)c1 + Cl: chlorination of the aromatic ring, -28.3
C(=COc1ccccc1)C=Nc1ccncc1 + O[N+](=O)[O-] -> O=[N+]([O-])c1cnccc1N=CC=COc1ccccc1 + O: nitration of the aromatic ring with nitric acid, -25.2
C(=COc1ccccc1)C=Nc1ccncc1 + BrBr -> BrC(C=Nc1ccncc1)C(Br)Oc1ccccc1: addition of bromine to the C=C bond, -21.6
C(=COc1ccccc1)C=Nc1ccncc1 + O[N+](=O)[O-] -> O=[N+]([O-])c1ccccc1OC=CC=Nc1ccncc1 + O: nitration of the aromatic ring with nitric acid, -24.1
CC(C)CNC(=O)C(Cl)CS(C)(=O)=O -> CC(C)CNC(=O)C=CS(C)(=O)=O + Cl: loss of hydrogen chloride, 16.1
CC(C)CNC(=O)C(Cl)CS(C)(=O)=O + O -> CC(C)CN + CS(=O)(=O)CC(Cl)C(=O)O: hydrolysis of the C(=O)-N bond, 11.5
CC(C)CNC(=O)C(Cl)CS(C)(=O)=O + C -> CC(=O)NCC(C)C + CS(=O)(=O)CCCl: exchange of groups with methane, 4.6
CC(C)CNC(=O)C(Cl)CS(C)(=O)=O + ClCl -> CC(CCl)CNC(=O)C(Cl)CS(C)(=O)=O + Cl: chlorination of a saturated carbon, -28.3
O=C(NC(CO)C(F)(F)F)c1ccccc1 + O[N+](=O)[O-] -> O=C(NC(CO)C(F)(F)F)c1cccc([N+](=O)[O-])c1 + O: nitration of the aromatic ring with nitric acid, -29.3
O=C(NC(CO)C(F)(F)F)c1ccccc1 + ClCl -> O=C(NC(CO)C(F)(F)F)c1ccccc1Cl + Cl: chlorination of the aromatic ring, -25.9
O=C(NC(CO)C(F)(F)F)c1ccccc1 -> C=C(NC(=O)c1ccccc1)C(F)(F)F + O: loss of water, 10.5
O=C(NC(CO)C(F)(F)F)c1ccccc1 -> O=CC(NC(=O)c1ccccc1)C(F)(F)F + [H][H]: loss of hydrogen from the alcohol, 20.9
COC(=O)c1ccnc(N(C)C)c1 + ClCl -> COC(=O)c1cc(Cl)nc(N(C)C)c1 + Cl: chlorination of the aromatic ring, -31.3
COC(=O)c1ccnc(N(C)C)c1 + ClCl -> COC(=O)c1cc(N(C)C)ncc1Cl + Cl: chlorination of the aromatic ring, -23.8
COC(=O)c1ccnc(N(C)C)c1 + ClCl -> CN(C)c1cc(C(=O)OCCl)ccn1 + Cl: chlorination of a saturated carbon, -28.0
COC(=O)c1ccnc(N(C)C)c1 + O[N+](=O)[O-] -> COC(=O)c1cc(N(C)C)nc([N+](=O)[O-])c1 + O: nitration of the aromatic ring with nitric acid, -30.0